## Electron affinities of radicals (calculated, isolated molecules, 298.15 K, ±0.6 kcal/mol)

radical: anion; electron affinity (kcal/mol)
- CC(=O)NCNC(=O)[C](N)Cc1ccccc1: CC(=O)NCNC(=O)[C-](N)Cc1ccccc1; 33.1
- CC(=O)NCNC(=O)C([NH])Cc1ccccc1: CC(=O)NCNC(=O)C([NH-])Cc1ccccc1; 39.8
- [CH2]C(=O)NCNC(=O)C(N)Cc1ccccc1: [CH2-]C(=O)NCNC(=O)C(N)Cc1ccccc1; 46.3
- O=S(=O)([CH]C1CC1)NCC(F)(F)F: O=S(=O)([CH-]C1CC1)NCC(F)(F)F; 52.0
- CC(=O)[N]CNC(=O)C(N)Cc1ccccc1: CC(=O)[N-]CNC(=O)C(N)Cc1ccccc1; 76.5
- O=S(=O)(CC1CC1)[N]CC(F)(F)F: O=S(=O)(CC1CC1)[N-]CC(F)(F)F; 78.3
- CC(=O)NC[N]C(=O)C(N)Cc1ccccc1: CC(=O)NC[N-]C(=O)C(N)Cc1ccccc1; 79.1